Relaxed molecules: computed positions (Å); atoms in no particular order

atom x y z
C1 -1.410 -0.187 -0.028
H2 -4.290 -1.285 1.348
H3 -0.561 1.768 0.237
F4 4.238 0.338 -0.136
C5 -3.482 -0.612 1.103
H6 1.695 -1.709 -0.291
C7 3.308 -0.517 0.348
C8 1.711 0.044 -1.491
C9 2.421 -1.043 -0.750
H10 3.051 -1.618 -1.428
C11 -3.482 0.690 1.597
O12 -0.412 -0.703 -0.820
C13 0.388 0.205 -1.466
H14 -4.289 1.034 2.228
H15 -2.434 -2.059 -0.110
C16 -2.435 1.543 1.274
H17 -0.105 0.994 -2.017
F18 2.625 0.147 1.279
F19 3.970 -1.503 0.955
C20 -1.387 1.111 0.465
H21 3.302 1.015 -1.920
O22 2.447 0.849 -2.323
H23 -2.422 2.553 1.659
C24 -2.450 -1.055 0.289

Bonds of each atom but hydrogen, with their lengths:
C1: O12 1.375, C20 1.389, C24 1.391
F4: C7 1.353
C5: H2 1.080, C11 1.393, C24 1.387
C7: F4 1.353, C9 1.506, F18 1.332, F19 1.334
C8: C9 1.495, C13 1.333, O22 1.372
C9: H6 1.087, C7 1.506, C8 1.495, H10 1.090
C11: C5 1.393, H14 1.081, C16 1.389
O12: C1 1.375, C13 1.372
C13: C8 1.333, O12 1.372, H17 1.081
C16: C11 1.389, C20 1.393, H23 1.081
F18: C7 1.332
F19: C7 1.334
C20: C1 1.389, H3 1.080, C16 1.393
O22: C8 1.372, H21 0.960
C24: C1 1.391, C5 1.387, H15 1.080

Double bond: C8=C13
Aromatic bonds: C1:C20, C1:C24, C5:C11, C5:C24, C11:C16, C16:C20

C8=C13 E: O22 and O12 on opposite sides

SMILES: O/C(=C/Oc1ccccc1)CC(F)(F)F

Atoms in the order of the SMILES: O22, C8, C13, O12, C1, C20, C16, C11, C5, C24, C9, C7, F4, F18, F19


atom x y z
H1 -1.793 -0.432 2.261
C2 -0.646 -0.983 0.542
H3 -0.008 1.981 -1.917
O4 -2.394 -2.567 -0.079
H5 -3.425 -2.435 -1.809
H6 -1.227 0.951 1.316
H7 -1.702 -2.824 -2.014
C8 -1.600 -0.067 1.250
Si9 1.301 1.100 -0.009
C10 0.213 2.329 -0.908
H11 -1.172 -2.833 1.482
H12 3.439 1.898 -0.983
H13 2.128 2.685 1.700
C14 1.644 1.706 1.726
C15 2.919 0.940 -0.930
C16 -1.100 -2.419 0.475
H17 -0.375 -3.011 -0.094
H18 3.582 0.227 -0.438
H19 2.755 0.594 -1.951
H20 2.309 1.018 2.249
H21 -0.736 2.489 -0.397
C22 -2.422 -2.226 -1.448
C23 0.524 -0.600 0.005
H24 -2.193 -1.168 -1.608
H25 0.733 1.801 2.317
H26 -2.563 -0.055 0.737
H27 0.715 3.295 -0.989
H28 1.091 -1.391 -0.488

Bonds of each atom but hydrogen, with their lengths:
C2: C8 1.500, C16 1.508, C23 1.343
O4: C16 1.415, C22 1.411
C8: H1 1.092, C2 1.500, H6 1.086, H26 1.091
Si9: C10 1.871, C14 1.870, C15 1.869, C23 1.869
C10: H3 1.090, Si9 1.871, H21 1.090, H27 1.092
C14: Si9 1.870, H13 1.092, H20 1.090, H25 1.090
C15: Si9 1.869, H12 1.091, H18 1.091, H19 1.090
C16: C2 1.508, O4 1.415, H11 1.091, H17 1.095
C22: O4 1.411, H5 1.086, H7 1.094, H24 1.094
C23: C2 1.343, Si9 1.869, H28 1.091

Double bond: C2=C23

C2=C23 E: C16 and Si9 on opposite sides

SMILES: COC/C(C)=C/[Si](C)(C)C

Atoms in the order of the SMILES: C22, O4, C16, C2, C8, C23, Si9, C10, C14, C15